Bonds broken and formed (computed, isolated molecules, 298.15 K, bond dissociation enthalpies in kJ/mol, ±2 kJ/mol):

COP(OC)OCC(C)(C)C + BrBr → COP(OC)OCC(C)(C)Br + CBr; broken C-C in COP(OC)OCC(C)(C)C 372, Br-Br in BrBr 192; formed C-Br in COP(OC)OCC(C)(C)Br 301, C-Br in CBr 294; ΔH 564 - 595 = -31 kJ/mol